**Conformers (calculated, gas phase, atoms numbered as in the SMILES, hydrogens last, machine-learned potential, ±0.1 kcal/mol)**

**O=C(CCCO)C(=O)C1(B(O)O)CC1**

conformer: shape | ΔE (kcal/mol)
- 1: O1-C2-C3-C4 107°; C2-C3-C4-C5 180°; C3-C4-C5-O6 -178°; C4-C5-O6-H21 -63°; O1-C2-C7-O8 157° | 0.00
- 2: O1-C2-C3-C4 54°; C2-C3-C4-C5 68°; C3-C4-C5-O6 -180°; C4-C5-O6-H21 178°; O1-C2-C7-O8 159° | 0.04
- 3: O1-C2-C3-C4 85°; C2-C3-C4-C5 -178°; C3-C4-C5-O6 59°; C4-C5-O6-H21 69°; O1-C2-C7-O8 -158°; hydrogen bond O12-H···O1 1.85 Å | 2.12
- 4: O1-C2-C3-C4 -67°; C2-C3-C4-C5 -67°; C3-C4-C5-O6 180°; C4-C5-O6-H21 64°; O1-C2-C7-O8 159° | 2.43
- 5: O1-C2-C3-C4 -96°; C2-C3-C4-C5 -179°; C3-C4-C5-O6 179°; C4-C5-O6-H21 66°; O1-C2-C7-O8 -178° | 3.22

**CC(=O)NC[C@H](N=O)S(C)(=O)=O**

- 1: C1-C2-N4-C5 178°; C2-N4-C5-C6 -69°; N4-C5-C6-N7 -64°; C5-C6-N7-O8 -5°; C5-C6-S9-C10 -172° | 0.00
- 2: C1-C2-N4-C5 167°; C2-N4-C5-C6 -99°; N4-C5-C6-N7 177°; C5-C6-N7-O8 100°; C5-C6-S9-C10 58° | 0.01
- 3: C1-C2-N4-C5 -174°; C2-N4-C5-C6 73°; N4-C5-C6-N7 -163°; C5-C6-N7-O8 153°; C5-C6-S9-C10 -168° | 0.35
- 4: C1-C2-N4-C5 171°; C2-N4-C5-C6 -89°; N4-C5-C6-N7 45°; C5-C6-N7-O8 124°; C5-C6-S9-C10 171°; hydrogen bond N4-H···O11 2.29 Å | 0.74
- 5: C1-C2-N4-C5 179°; C2-N4-C5-C6 -73°; N4-C5-C6-N7 -83°; C5-C6-N7-O8 116°; C5-C6-S9-C10 -82° | 1.51

**N#CCOC(=O)NCC(=O)O**

- 1: C2-C3-O4-C5 -81°; C3-O4-C5-O6 -4°; O4-C5-N7-C8 -180°; C5-N7-C8-C9 -178°; N7-C8-C9-O10 -2° | 0.00
- 2: C2-C3-O4-C5 180°; C3-O4-C5-O6 0°; O4-C5-N7-C8 179°; C5-N7-C8-C9 180°; N7-C8-C9-O10 0° | 0.29
- 3: C2-C3-O4-C5 -83°; C3-O4-C5-O6 -3°; O4-C5-N7-C8 166°; C5-N7-C8-C9 -80°; N7-C8-C9-O10 -3° | 0.40
- 4: C2-C3-O4-C5 -180°; C3-O4-C5-O6 1°; O4-C5-N7-C8 165°; C5-N7-C8-C9 -75°; N7-C8-C9-O10 -5° | 0.58
- 5: C2-C3-O4-C5 180°; C3-O4-C5-O6 0°; O4-C5-N7-C8 1°; C5-N7-C8-C9 179°; N7-C8-C9-O10 -1° | 1.55